Calculated conformers (gas phase, atoms numbered as in the SMILES, hydrogens last, ±0.4 kJ/mol):

O=C/C=N\Cc1ccc([N+](=O)[O-])cc1

{"conformer": "1", "shape": "O1-C2-C3-N4 -179°; C3-N4-C5-C6 -168°; N4-C5-C6-C7 165°; C8-C9-N10-O11 180°", "delta_e_kj_per_mol": 0.0}
{"conformer": "2", "shape": "O1-C2-C3-N4 -180°; C3-N4-C5-C6 141°; N4-C5-C6-C7 39°; C8-C9-N10-O11 0°", "delta_e_kj_per_mol": 0.0}
{"conformer": "3", "shape": "O1-C2-C3-N4 -179°; C3-N4-C5-C6 134°; N4-C5-C6-C7 45°; C8-C9-N10-O11 0°", "delta_e_kj_per_mol": 0.2}
{"conformer": "4", "shape": "O1-C2-C3-N4 -179°; C3-N4-C5-C6 -117°; N4-C5-C6-C7 126°; C8-C9-N10-O11 179°", "delta_e_kj_per_mol": 0.7}
{"conformer": "5", "shape": "O1-C2-C3-N4 -178°; C3-N4-C5-C6 -98°; N4-C5-C6-C7 -41°; C8-C9-N10-O11 -180°", "delta_e_kj_per_mol": 1.4}

O=CC/N=C\Oc1ccccc1

{"conformer": "1", "shape": "O1-C2-C3-N4 -9°; C2-C3-N4-C5 70°; N4-C5-O6-C7 -157°; C5-O6-C7-C8 47°", "delta_e_kj_per_mol": 0.0}
{"conformer": "2", "shape": "O1-C2-C3-N4 164°; C2-C3-N4-C5 -164°; N4-C5-O6-C7 168°; C5-O6-C7-C8 -46°", "delta_e_kj_per_mol": 1.8}
{"conformer": "3", "shape": "O1-C2-C3-N4 -179°; C2-C3-N4-C5 -176°; N4-C5-O6-C7 171°; C5-O6-C7-C8 -46°", "delta_e_kj_per_mol": 1.9}
{"conformer": "4", "shape": "O1-C2-C3-N4 166°; C2-C3-N4-C5 73°; N4-C5-O6-C7 -170°; C5-O6-C7-C8 46°", "delta_e_kj_per_mol": 5.1}

O=CC/N=C\S

{"conformer": "1", "shape": "O1-C2-C3-N4 169°; C2-C3-N4-C5 -174°; N4-C5-S6-H11 179°", "delta_e_kj_per_mol": 0.0}
{"conformer": "2", "shape": "O1-C2-C3-N4 -167°; C2-C3-N4-C5 177°; N4-C5-S6-H11 1°", "delta_e_kj_per_mol": 3.4}
{"conformer": "3", "shape": "O1-C2-C3-N4 -159°; C2-C3-N4-C5 -85°; N4-C5-S6-H11 -177°", "delta_e_kj_per_mol": 4.7}
{"conformer": "4", "shape": "O1-C2-C3-N4 11°; C2-C3-N4-C5 -83°; N4-C5-S6-H11 -171°", "delta_e_kj_per_mol": 5.0}
{"conformer": "5", "shape": "O1-C2-C3-N4 162°; C2-C3-N4-C5 -101°; N4-C5-S6-H11 -178°", "delta_e_kj_per_mol": 5.5}

O=CC/N=C\[SiH3]

{"conformer": "1", "shape": "O1-C2-C3-N4 26°; C2-C3-N4-C5 -66°", "delta_e_kj_per_mol": 0.0}
{"conformer": "2", "shape": "O1-C2-C3-N4 151°; C2-C3-N4-C5 -137°", "delta_e_kj_per_mol": 0.7}
{"conformer": "3", "shape": "O1-C2-C3-N4 18°; C2-C3-N4-C5 -89°", "delta_e_kj_per_mol": 4.9}
{"conformer": "4", "shape": "O1-C2-C3-N4 0°; C2-C3-N4-C5 180°", "delta_e_kj_per_mol": 17.8}